Proton affinities of CC(=O)OC(CCl)c1ccc(C(F)(F)F)cc1 (computed, gas phase, 298.15 K, from a machine-learned potential, ±3 kJ/mol):

ion formed,atom,proton affinity (kJ/mol)
CC(=[OH+])OC(CCl)c1ccc(C(F)(F)F)cc1,O,822
CC(=O)[OH+]C(CCl)c1ccc(C(F)(F)F)cc1,O,759